Enthalpies of isomers (computed, gas phase, 298.15 K):

C17H18N2OS (±0.9 kcal/mol):

isomer: enthalpy above the lowest of these (kcal/mol)
- C=C[C@@]12Cc3cnccc3[C@]1(/C=N/O)C[C@@H](C#CSC)C2: 100.4
- Cc1cncc(CC(=O)c2cccc3c2CCSCC3)n1: 13.1
- O=C(N[C@@H]1CC[C@@H]2CSN[C@@H]21)c1cccc2ccccc12: 0.0

C12H12O2 (±0.2 kcal/mol):

- O=C(O)c1cccc(/C=C\C2CC2)c1: 0.3
- O=C(O)c1cccc(/C=C/C2CC2)c1: 0.0

C10H14BN5O3 (±0.3 kcal/mol):

- C#COB(O)[C@@H]1CC[C@H](Cc2ncnc(NN)n2)O1: 0.0
- C#COB(O)[C@@H]1CC[C@@H](Cc2ncnc(NN)n2)O1: 5.9

C14H12F3NO2 (±0.9 kcal/mol):

- Cc1cc(COc2ccccn2)cc(OC(F)(F)F)c1: 20.2
- CCc1c(C(N)=O)ccc2cccc(OC(F)(F)F)c12: 0.0
- Cc1[nH]ccc1CC(=O)c1ccccc1OC(F)(F)F: 20.9
- N[C@@](O)(c1ccccc1)c1cccc(OC(F)(F)F)c1: 13.8

C6H13NO2S (±0.2 kcal/mol):

- CC/N=C(/C[S@@](C)=O)OC: 3.7
- CC/N=C(\C[S@@](C)=O)OC: 0.0

C8H8O3 (±0.5 kcal/mol):

- C#CCC(=O)/C=C(\O)C(C)=O: 0.0
- C#CCC(=O)/C=C(\O)[C@@H]1CO1: 27.2
- C#CCCC(=O)/C=C(\O)C=O: 5.9